**Calculated reaction enthalpies from bond strengths (gas phase, 298.15 K, bond dissociation enthalpies in kJ/mol, ±2 kJ/mol)**

COCC(Br)CO + CCl -> CCO + COCC(Cl)Br: ΔH 21 kJ/mol
  broken: C-C in COCC(Br)CO 371, C-Cl in CCl 350
  formed: C-C in CCO 364, C-Cl in COCC(Cl)Br 336

COCC(C)CO + C -> CC + CC(CO)CO: ΔH -26 kJ/mol
  broken: C-O in COCC(C)CO 356, C-H in C 438
  formed: C-C in CC 377, O-H in CC(CO)CO 443